Calculated electron affinities of radicals (isolated molecules, 298.15 K, machine-learned potential, ±2 kJ/mol)

radical,anion,electron affinity (kJ/mol)
[NH]C(=O)N1C=CC=CC1,[NH-]C(=O)N1C=CC=CC1,264.6
[NH]C(=O)CNC(=O)C(N)c1ccc(F)cc1,[NH-]C(=O)CNC(=O)C(N)c1ccc(F)cc1,336.5
NC(=O)[CH]NC(=O)C(N)c1ccc(F)cc1,NC(=O)[CH-]NC(=O)C(N)c1ccc(F)cc1,162.3
NC(=O)C[N]C(=O)C(N)c1ccc(F)cc1,NC(=O)C[N-]C(=O)C(N)c1ccc(F)cc1,354.8
N[C](C(=O)NCC(N)=O)c1ccc(F)cc1,NC(=O)CNC(=O)[C-](N)c1ccc(F)cc1,170.6
[NH]C(C(=O)NCC(N)=O)c1ccc(F)cc1,[NH-]C(C(=O)NCC(N)=O)c1ccc(F)cc1,231.3
[O]B(O)OCC1CCC1,[O-]B(O)OCC1CCC1,320.3
COc1ccnc([S])n1,COc1ccnc([S-])n1,269.7
BrCSC1=C[N]N=N1,BrCSc1c[n-]nn1,341.2
N#C[CH]C(=O)C=CCCN,N#C[CH-]C(=O)C=CCCN,298.8
N#CCC(=O)C=CCC[NH],N#CCC(=O)C=CCC[NH-],148.9